Conformers of CC(C)(C)C/C=C\c1cccc(O)c1, calculated (gas phase, atoms numbered as in the SMILES, hydrogens last, ±0.004 eV)

conformer: shape, ΔE (eV)
- 1: C1-C2-C5-C6 -58°; C2-C5-C6-C7 134°; C6-C7-C8-C9 -142°; C11-C12-O13-H31 -180°, 0.000
- 2: C1-C2-C5-C6 179°; C2-C5-C6-C7 109°; C6-C7-C8-C9 -128°; C11-C12-O13-H31 -179°, 0.001
- 3: C1-C2-C5-C6 179°; C2-C5-C6-C7 111°; C6-C7-C8-C9 -129°; C11-C12-O13-H31 0°, 0.002
- 4: C1-C2-C5-C6 179°; C2-C5-C6-C7 -123°; C6-C7-C8-C9 -46°; C11-C12-O13-H31 0°, 0.002
- 5: C1-C2-C5-C6 65°; C2-C5-C6-C7 -126°; C6-C7-C8-C9 49°; C11-C12-O13-H31 0°, 0.016